## Conformers, calculated (isolated molecules, atoms numbered as in the SMILES, hydrogens last, machine-learned potential, ±0.4 kJ/mol)

### Cc1ccc(/C=C/CCN)cc1

conformer: shape, ΔE (kJ/mol)
1: C4-C5-C6-C7 -166°; C6-C7-C8-C9 -112°; C7-C8-C9-N10 66°; C8-C9-N10-H24 -60°, 0.00
2: C4-C5-C6-C7 -12°; C6-C7-C8-C9 -116°; C7-C8-C9-N10 -178°; C8-C9-N10-H24 58°, 3.68
3: C4-C5-C6-C7 -8°; C6-C7-C8-C9 -124°; C7-C8-C9-N10 -65°; C8-C9-N10-H24 -69°, 3.77
4: C4-C5-C6-C7 -165°; C6-C7-C8-C9 -111°; C7-C8-C9-N10 -60°; C8-C9-N10-H24 -170°, 3.82
5: C4-C5-C6-C7 7°; C6-C7-C8-C9 115°; C7-C8-C9-N10 176°; C8-C9-N10-H24 64°, 3.84

### Cc1ccc(/C=C\CCN)cc1

1: C4-C5-C6-C7 -141°; C6-C7-C8-C9 -115°; C7-C8-C9-N10 64°; C8-C9-N10-H24 179°, 0.00
2: C4-C5-C6-C7 -49°; C6-C7-C8-C9 -107°; C7-C8-C9-N10 65°; C8-C9-N10-H24 -56°, 3.77
3: C4-C5-C6-C7 -140°; C6-C7-C8-C9 -109°; C7-C8-C9-N10 -179°; C8-C9-N10-H24 58°, 5.07
4: C4-C5-C6-C7 -145°; C6-C7-C8-C9 138°; C7-C8-C9-N10 178°; C8-C9-N10-H24 -178°, 5.64
5: C4-C5-C6-C7 -145°; C6-C7-C8-C9 -107°; C7-C8-C9-N10 179°; C8-C9-N10-H24 179°, 5.64